Computed conformers (isolated molecules, atoms numbered as in the SMILES, hydrogens last, from a machine-learned potential, ±0.1 kcal/mol)

**O[C@@H](Cc1ccccc1)[C@@H]1c2csnc2[C@@H]2CCCN[C@H]12**

| conformer | shape | ΔE (kcal/mol) |
| --- | --- | --- |
| 1 | H22-O1-C2-C3 -58°; O1-C2-C3-C4 64°; C2-C3-C4-C5 92°; O1-C2-C10-C11 166°; C15 on C16 axial; C10 on C21 equatorial | 0.00 |
| 2 | H22-O1-C2-C3 -108°; O1-C2-C3-C4 61°; C2-C3-C4-C5 104°; O1-C2-C10-C11 56°; C15 on C16 axial; C10 on C21 equatorial; hydrogen bond O1-H···N20 1.98 Å | 0.03 |
| 3 | H22-O1-C2-C3 -89°; O1-C2-C3-C4 74°; C2-C3-C4-C5 106°; O1-C2-C10-C11 73°; C15 on C16 axial; C10 on C21 equatorial; hydrogen bond O1-H···N20 1.86 Å | 0.54 |
| 4 | H22-O1-C2-C3 55°; O1-C2-C3-C4 66°; C2-C3-C4-C5 -82°; O1-C2-C10-C11 166°; C15 on C16 axial; C10 on C21 equatorial | 1.81 |
| 5 | H22-O1-C2-C3 172°; O1-C2-C3-C4 69°; C2-C3-C4-C5 105°; O1-C2-C10-C11 165°; hydrogen bond O1-H···N20 2.03 Å | 1.96 |

**O[C@@H](Cc1ccco1)c1coc(C(F)F)c1**

| conformer | shape | ΔE (kcal/mol) |
| --- | --- | --- |
| 1 | H17-O1-C2-C3 -44°; O1-C2-C3-C4 68°; C2-C3-C4-C5 112°; O1-C2-C9-C10 1°; O11-C12-C13-F14 -73° | 0.00 |
| 2 | H17-O1-C2-C3 -175°; O1-C2-C3-C4 -178°; C2-C3-C4-C5 -113°; O1-C2-C9-C10 131°; O11-C12-C13-F14 -73° | 0.25 |
| 3 | H17-O1-C2-C3 -51°; O1-C2-C3-C4 71°; C2-C3-C4-C5 118°; O1-C2-C9-C10 121°; O11-C12-C13-F14 -168° | 0.34 |
| 4 | H17-O1-C2-C3 47°; O1-C2-C3-C4 -59°; C2-C3-C4-C5 104°; O1-C2-C9-C10 136°; O11-C12-C13-F14 -167° | 0.35 |

**O[C@@H](Cc1ccncc1)NCc1cccc2c1CCCC2**

| conformer | shape | ΔE (kcal/mol) |
| --- | --- | --- |
| 1 | H22-O1-C2-C3 -67°; O1-C2-C3-C4 58°; C2-C3-C4-C5 89°; O1-C2-N10-C11 65°; C2-N10-C11-C12 -176° | 0.00 |
| 2 | H22-O1-C2-C3 79°; O1-C2-C3-C4 68°; C2-C3-C4-C5 94°; O1-C2-N10-C11 62°; C2-N10-C11-C12 65° | 0.33 |
| 3 | H22-O1-C2-C3 61°; O1-C2-C3-C4 -59°; C2-C3-C4-C5 -85°; O1-C2-N10-C11 59°; C2-N10-C11-C12 173° | 0.59 |
| 4 | H22-O1-C2-C3 -170°; O1-C2-C3-C4 -68°; C2-C3-C4-C5 -95°; O1-C2-N10-C11 165°; C2-N10-C11-C12 179° | 1.23 |
| 5 | H22-O1-C2-C3 -158°; O1-C2-C3-C4 -179°; C2-C3-C4-C5 75°; O1-C2-N10-C11 146°; C2-N10-C11-C12 173° | 1.33 |

**O[C@@H](Cc1cnco1)N[C@@H]1CC[C@H]2CCCC[C@H]2C1**

| conformer | shape | ΔE (kcal/mol) |
| --- | --- | --- |
| 1 | H20-O1-C2-C3 51°; O1-C2-C3-C4 -66°; C2-C3-C4-C5 -116°; O1-C2-N9-C10 61°; C2-N9-C10-C11 -164°; N9 on C10 equatorial; C14 on C13 equatorial; C17 on C18 axial; C12 on C13 axial; C19 on C18 equatorial | 0.00 |
| 2 | H20-O1-C2-C3 -55°; O1-C2-C3-C4 -57°; C2-C3-C4-C5 15°; O1-C2-N9-C10 55°; C2-N9-C10-C11 -166°; N9 on C10 equatorial; C14 on C13 equatorial; C17 on C18 axial; C12 on C13 axial; C19 on C18 equatorial | 1.33 |
| 3 | H20-O1-C2-C3 -164°; O1-C2-C3-C4 -175°; C2-C3-C4-C5 27°; O1-C2-N9-C10 -87°; C2-N9-C10-C11 -167°; N9 on C10 equatorial; C14 on C13 equatorial; C17 on C18 axial; C12 on C13 axial; C19 on C18 equatorial | 1.49 |
| 4 | H20-O1-C2-C3 -165°; O1-C2-C3-C4 -65°; C2-C3-C4-C5 27°; O1-C2-N9-C10 -85°; C2-N9-C10-C11 -169°; N9 on C10 equatorial; C14 on C13 equatorial; C17 on C18 axial; C12 on C13 axial; C19 on C18 equatorial | 2.34 |
| 5 | H20-O1-C2-C3 56°; O1-C2-C3-C4 -173°; C2-C3-C4-C5 -112°; O1-C2-N9-C10 88°; C2-N9-C10-C11 75°; N9 on C10 equatorial; C14 on C13 equatorial; C17 on C18 axial; C12 on C13 axial; C19 on C18 equatorial | 3.26 |

**O[C@@H](Cc1n[nH]c(CNc2ccccc2OC(F)(F)F)n1)C(F)F**

| conformer | shape | ΔE (kcal/mol) |
| --- | --- | --- |
| 1 | H25-O1-C2-C3 -40°; O1-C2-C3-C4 57°; C2-C3-C4-N5 134°; N6-C7-C8-N9 20°; C7-C8-N9-C10 62°; hydrogen bond O1-H···N21 1.95 Å | 0.00 |
| 2 | H25-O1-C2-C3 -40°; O1-C2-C3-C4 57°; C2-C3-C4-N5 132°; N6-C7-C8-N9 22°; C7-C8-N9-C10 81°; hydrogen bond O1-H···N21 1.97 Å | 0.44 |
| 3 | H25-O1-C2-C3 -40°; O1-C2-C3-C4 64°; C2-C3-C4-N5 124°; N6-C7-C8-N9 -114°; C7-C8-N9-C10 38°; hydrogen bond O1-H···N21 1.97 Å | 1.03 |
| 4 | H25-O1-C2-C3 178°; O1-C2-C3-C4 -175°; C2-C3-C4-N5 -120°; N6-C7-C8-N9 23°; C7-C8-N9-C10 79° | 2.21 |
| 5 | H25-O1-C2-C3 180°; O1-C2-C3-C4 54°; C2-C3-C4-N5 61°; N6-C7-C8-N9 23°; C7-C8-N9-C10 81° | 3.04 |

**O[C@@H](Cc1nc[nH]n1)O[C@@H]1C[C@@H]2CCCCS[C@@H]21**

| conformer | shape | ΔE (kcal/mol) |
| --- | --- | --- |
| 1 | H19-O1-C2-C3 -60°; O1-C2-C3-C4 -168°; C2-C3-C4-N5 72°; O1-C2-O9-C10 73°; C2-O9-C10-C11 -169° | 0.00 |
| 2 | H19-O1-C2-C3 -46°; O1-C2-C3-C4 62°; C2-C3-C4-N5 130°; O1-C2-O9-C10 66°; C2-O9-C10-C11 177°; hydrogen bond O1-H···N8 2.02 Å | 0.81 |
| 3 | H19-O1-C2-C3 -49°; O1-C2-C3-C4 65°; C2-C3-C4-N5 129°; O1-C2-O9-C10 72°; C2-O9-C10-C11 -171°; hydrogen bond O1-H···N8 2.06 Å | 0.87 |
| 4 | H19-O1-C2-C3 47°; O1-C2-C3-C4 -65°; C2-C3-C4-N5 46°; O1-C2-O9-C10 62°; C2-O9-C10-C11 -89°; hydrogen bond O1-H···N5 2.01 Å | 0.90 |
| 5 | H19-O1-C2-C3 -55°; O1-C2-C3-C4 64°; C2-C3-C4-N5 141°; O1-C2-O9-C10 179°; C2-O9-C10-C11 -147°; hydrogen bond O1-H···N8 2.06 Å | 1.11 |